Conformers, computed (isolated molecules, atoms numbered as in the SMILES, hydrogens last, machine-learned potential, ±0.1 kcal/mol)

**C[S@](=O)C1=CCC[C@H]1[C@H]1CO1**

conformer: shape | energy above the lowest (kcal/mol)
1: C1-S2-C4-C5 122°; C7-C8-C9-C10 93° | 0.00
2: C1-S2-C4-C5 -101°; C7-C8-C9-C10 -23° | 0.34
3: C1-S2-C4-C5 -92°; C7-C8-C9-C10 -148° | 1.21
4: C1-S2-C4-C5 -111°; C7-C8-C9-C10 -148° | 1.33
5: C1-S2-C4-C5 118°; C7-C8-C9-C10 -28° | 2.09

**C[S@](=O)C1=CCC[C@H]1[C@@H]1CO1**

1: C1-S2-C4-C5 121°; C7-C8-C9-C10 -94° | 0.00
2: C1-S2-C4-C5 117°; C7-C8-C9-C10 24° | 1.77
3: C1-S2-C4-C5 112°; C7-C8-C9-C10 123° | 1.86
4: C1-S2-C4-C5 -84°; C7-C8-C9-C10 31° | 2.94

**C[S@](=O)C1=CCC[C@@H]1[C@H]1CO1**

1: C1-S2-C4-C5 115°; C7-C8-C9-C10 98° | 0.00
2: C1-S2-C4-C5 -113°; C7-C8-C9-C10 -24° | 0.97
3: C1-S2-C4-C5 -114°; C7-C8-C9-C10 -129° | 1.13
4: C1-S2-C4-C5 108°; C7-C8-C9-C10 -33° | 2.80

**C[S@](=O)C1=CCC[C@@H]1[C@@H]1CO1**

1: C1-S2-C4-C5 -114°; C7-C8-C9-C10 148° | 0.00
2: C1-S2-C4-C5 104°; C7-C8-C9-C10 23° | 0.12
3: C1-S2-C4-C5 -110°; C7-C8-C9-C10 42° | 0.42
4: C1-S2-C4-C5 111°; C7-C8-C9-C10 140° | 0.74
5: C1-S2-C4-C5 103°; C7-C8-C9-C10 -91° | 1.16

**C[S@](=O)C1=CCC[C@H]1CF**

1: C1-S2-C4-C5 118°; C7-C8-C9-F10 -175° | 0.00
2: C1-S2-C4-C5 -100°; C7-C8-C9-F10 58° | 0.34
3: C1-S2-C4-C5 115°; C7-C8-C9-F10 -68° | 0.51
4: C1-S2-C4-C5 127°; C7-C8-C9-F10 -179° | 1.03
5: C1-S2-C4-C5 -102°; C7-C8-C9-F10 -60° | 1.99

**C[S@](=O)C1=CCC[C@H]1F**

1: C1-S2-C4-C5 -114° | 0.00
2: C1-S2-C4-C5 119° | 0.66
3: C1-S2-C4-C5 124° | 0.98
4: C1-S2-C4-C5 -122° | 1.05